**Vibrations, computed (gas phase, harmonic)**

**C[Si](C)(C)[C@@H]1C=C[C@H](C2CCC2)C=C1, C13H22Si**

Harmonic vibrations (cm^-1): 36, 40, 67, 102, 106, 142, 148, 156, 163, 170, 190, 195, 211, 238, 270, 284, 358, 360, 469, 491, 557, 582, 603, 641, 678, 689, 700, 702, 730, 747, 765, 789, 799, 827, 863, 864, 875, 894, 910, 915, 938, 960, 981, 994, 995, 997, 1008, 1056, 1112, 1114, 1128, 1159, 1184, 1202, 1220, 1230, 1257, 1264, 1269, 1284, 1286, 1293, 1293, 1302, 1330, 1365, 1376, 1408, 1441, 1456, 1461, 1462, 1468, 1472, 1479, 1482, 1490, 1516, 1669, 1718, 2966, 2985, 3026, 3026, 3026, 3044, 3045, 3057, 3067, 3106, 3108, 3109, 3110, 3111, 3112, 3112, 3114, 3129, 3144, 3144, 3165, 3167
Zero-point energy: 827.3 kJ/mol
Entropy at 298.15 K (vibrations below 60 cm^-1 counted as 60): 540.1 J/(mol K)
Rotational constants (GHz): 1.153, 0.329, 0.326

**C[Si](C)(C)[C@@H]1C=C[C@@H](C2CCC2)C=C1, C13H22Si**

Harmonic vibrations (cm^-1): 25, 38, 76, 89, 101, 139, 149, 149, 154, 160, 176, 198, 211, 232, 269, 320, 346, 395, 443, 461, 571, 587, 601, 640, 679, 683, 699, 703, 735, 736, 766, 788, 798, 822, 863, 864, 876, 903, 911, 922, 939, 960, 967, 986, 988, 1002, 1008, 1058, 1114, 1114, 1126, 1165, 1185, 1203, 1217, 1230, 1258, 1264, 1270, 1284, 1286, 1292, 1292, 1299, 1329, 1341, 1378, 1400, 1439, 1456, 1461, 1462, 1467, 1472, 1479, 1482, 1489, 1516, 1664, 1715, 2943, 3004, 3026, 3026, 3027, 3042, 3045, 3052, 3068, 3106, 3108, 3110, 3111, 3112, 3113, 3113, 3114, 3130, 3146, 3146, 3167, 3169
Zero-point energy: 826.7 kJ/mol
Entropy at 298.15 K (vibrations below 60 cm^-1 counted as 60): 542.4 J/(mol K)
Rotational constants (GHz): 1.502, 0.287, 0.273

**C[Si](C)(C)[C@@H]1C=C[C@H](CC#N)C=C1, C11H17NSi**

Harmonic vibrations (cm^-1): 38, 42, 83, 106, 116, 141, 154, 162, 176, 191, 198, 213, 244, 254, 286, 317, 372, 462, 485, 506, 578, 591, 627, 680, 683, 702, 702, 735, 750, 767, 810, 820, 864, 866, 876, 918, 931, 955, 995, 1000, 1006, 1024, 1062, 1109, 1122, 1188, 1218, 1226, 1284, 1289, 1292, 1295, 1335, 1352, 1382, 1415, 1444, 1457, 1462, 1462, 1468, 1472, 1477, 1481, 1671, 1720, 2294, 2992, 3009, 3025, 3027, 3027, 3060, 3108, 3109, 3110, 3112, 3113, 3113, 3114, 3149, 3154, 3170, 3176
Zero-point energy: 657.8 kJ/mol
Entropy at 298.15 K (vibrations below 60 cm^-1 counted as 60): 520.8 J/(mol K)
Rotational constants (GHz): 1.259, 0.405, 0.381